Calculated bond strengths (gas phase, 298.15 K, machine-learned potential, ±2 kJ/mol):

CC=Cc1cccc(C(F)(F)F)c1

| bond | radicals formed | bond dissociation enthalpy (kJ/mol) |
| --- | --- | --- |
| C-F | CC=Cc1cccc([C](F)F)c1 + [F] (fluorine atom) | 499.3 |
| C-C | [CH]=CC + FC(F)(F)c1c[c]ccc1 | 490.9 |
| C-H | CC=Cc1cc[c]c(C(F)(F)F)c1 + [H] (hydrogen atom) | 479.1 |
| C-H | CC=Cc1[c]c(C(F)(F)F)ccc1 + [H] (hydrogen atom) | 474.1 |
| C-H | CC=Cc1c[c]cc(C(F)(F)F)c1 + [H] (hydrogen atom) | 473.5 |
| C-H | CC=Cc1[c]ccc(C(F)(F)F)c1 + [H] (hydrogen atom) | 470.1 |
| C-C | CC=Cc1c[c]ccc1 + F[C](F)F | 462.6 |
| C-H | C[C]=Cc1cccc(C(F)(F)F)c1 + [H] (hydrogen atom) | 450.9 |
| C-H | CC=[C]c1cccc(C(F)(F)F)c1 + [H] (hydrogen atom) | 436.4 |
| C-C | [CH3] (methyl radical) + [CH]=Cc1cccc(C(F)(F)F)c1 | 426.1 |
| C-H | [CH2]C=Cc1cccc(C(F)(F)F)c1 + [H] (hydrogen atom) | 347.7 |

CC=Cc1cccc(C2CC2)c1

| bond | radicals formed | bond dissociation enthalpy (kJ/mol) |
| --- | --- | --- |
| C-C | [CH]=CC + [c]1cccc(C2CC2)c1 | 486.8 |
| C-H | CC=Cc1cc[c]c(C2CC2)c1 + [H] (hydrogen atom) | 470.3 |
| C-C | CC=Cc1c[c]ccc1 + [CH]1CC1 | 470.2 |
| C-H | CC=Cc1c[c]cc(C2CC2)c1 + [H] (hydrogen atom) | 470.1 |
| C-H | CC=Cc1[c]ccc(C2CC2)c1 + [H] (hydrogen atom) | 469.9 |
| C-H | CC=Cc1[c]c(C2CC2)ccc1 + [H] (hydrogen atom) | 469.8 |
| C-H | CC=Cc1cccc(C2[CH]C2)c1 + [H] (hydrogen atom) | 452.4 |
| C-H | C[C]=Cc1cccc(C2CC2)c1 + [H] (hydrogen atom) | 451.0 |
| C-H | CC=[C]c1cccc(C2CC2)c1 + [H] (hydrogen atom) | 436.1 |
| C-C | [CH3] (methyl radical) + [CH]=Cc1cccc(C2CC2)c1 | 424.5 |
| C-H | CC=Cc1cccc([C]2CC2)c1 + [H] (hydrogen atom) | 408.1 |
| C-H | [CH2]C=Cc1cccc(C2CC2)c1 + [H] (hydrogen atom) | 349.9 |